**Torsional energies, calculated (isolated molecules, the rest relaxed at each angle, atoms numbered as in the SMILES, hydrogens last, ±0.4 kJ/mol)**

CC(=S)CF:

| C1-C2-C4-F5 angle (degrees) | relative energy (kJ/mol) |
| --- | --- |
| 0 | 0 |
| 15 | 0 |
| 30 | 0 |
| 45 | 2 |
| 60 | 6 |
| 75 | 10 |
| 90 | 14 |
| 105 | 17 |
| 120 | 18 |
| 135 | 15 |
| 150 | 11 |
| 165 | 8 |
| 180 | 6 |
| 195 | 8 |
| 210 | 11 |
| 225 | 15 |
| 240 | 18 |
| 255 | 17 |
| 270 | 14 |
| 285 | 10 |
| 300 | 6 |
| 315 | 2 |
| 330 | 0 |
| 345 | 0 |

Nc1cnc[nH]1:

| H7-N1-C2-C3 angle (degrees) | relative energy (kJ/mol) |
| --- | --- |
| 0 | 2 |
| 15 | 1 |
| 30 | 0 |
| 45 | 0 |
| 60 | 0 |
| 75 | 0 |
| 90 | 0 |
| 105 | 1 |
| 120 | 2 |
| 135 | 4 |
| 150 | 7 |
| 165 | 9 |
| 180 | 11 |
| 195 | 9 |
| 210 | 7 |
| 225 | 4 |
| 240 | 2 |
| 255 | 1 |
| 270 | 0 |
| 285 | 0 |
| 300 | 0 |
| 315 | 0 |
| 330 | 0 |
| 345 | 1 |

COC(=O)[C@@H]1C[C@@H]1C:

| O2-C3-C5-C6 angle (degrees) | relative energy (kJ/mol) |
| --- | --- |
| 0 | 8 |
| 15 | 7 |
| 30 | 8 |
| 45 | 11 |
| 60 | 14 |
| 75 | 18 |
| 90 | 22 |
| 105 | 23 |
| 120 | 21 |
| 135 | 17 |
| 150 | 11 |
| 165 | 6 |
| 180 | 2 |
| 195 | 0 |
| 210 | 1 |
| 225 | 3 |
| 240 | 8 |
| 255 | 12 |
| 270 | 16 |
| 285 | 19 |
| 300 | 20 |
| 315 | 18 |
| 330 | 15 |
| 345 | 11 |